Computed positions (Å), relaxed molecules. Atoms in the order of the SMILES, hydrogens last

atom x y z
C1 -4.777 -0.966 -0.871
C2 -4.127 -0.498 0.190
C3 -2.863 -1.103 0.734
O4 -2.382 -2.184 -0.039
C5 -1.548 -1.788 -1.136
C6 -0.236 -1.243 -0.678
C7 0.167 0.001 -0.964
C8 1.434 0.629 -0.577
C9 2.334 0.044 0.321
C10 3.521 0.678 0.647
C11 3.857 1.917 0.096
C12 5.130 2.611 0.485
C13 2.962 2.500 -0.798
C14 1.768 1.869 -1.126
C15 -3.106 -1.600 2.161
O16 -3.531 -0.881 3.021
O17 -2.806 -2.885 2.370
H18 -5.688 -0.497 -1.210
H19 -4.419 -1.831 -1.411
H20 -4.497 0.355 0.744
H21 -2.093 -0.329 0.820
H22 -1.415 -2.699 -1.717
H23 -2.073 -1.055 -1.752
H24 0.387 -1.913 -0.095
H25 -0.495 0.623 -1.560
H26 2.103 -0.910 0.774
H27 4.201 0.208 1.346
H28 5.008 3.137 1.433
H29 5.424 3.343 -0.266
H30 5.945 1.899 0.607
H31 3.201 3.457 -1.243
H32 1.087 2.339 -1.822
H33 -2.478 -3.231 1.526

Bonds of each atom but hydrogen, with their lengths:
C1: C2 1.329, H18 1.079, H19 1.081
C2: C1 1.329, C3 1.503, H20 1.082
C3: C2 1.503, O4 1.413, C15 1.530, H21 1.095
O4: C3 1.413, C5 1.434
C5: O4 1.434, C6 1.493, H22 1.089, H23 1.092
C6: C5 1.493, C7 1.339, H24 1.085
C7: C6 1.339, C8 1.466, H25 1.086
C8: C7 1.466, C9 1.400, C14 1.397
C9: C8 1.400, C10 1.385, H26 1.081
C10: C9 1.385, C11 1.397, H27 1.083
C11: C10 1.397, C12 1.501, C13 1.393
C12: C11 1.501, H28 1.091, H29 1.089, H30 1.089
C13: C11 1.393, C14 1.390, H31 1.082
C14: C8 1.397, C13 1.390, H32 1.081
C15: C3 1.530, O16 1.199, O17 1.336
O16: C15 1.199
O17: C15 1.336, H33 0.969

Double bonds: C1=C2, C6=C7, C15=O16
Aromatic bonds: C8:C9, C8:C14, C9:C10, C10:C11, C11:C13, C13:C14

SMILES: C=C[C@H](OC/C=C/c1ccc(C)cc1)C(=O)O


atom x y z
C1 -0.398 3.314 1.269
C2 0.797 2.791 1.001
O3 1.085 1.691 0.260
C4 -0.004 1.036 -0.401
C5 -0.808 0.159 0.506
C6 -0.441 -0.220 1.730
C7 -1.196 -1.152 2.597
C8 -0.866 -2.625 2.563
C9 -2.183 -2.128 2.029
Si10 0.803 0.042 -1.812
C11 2.010 -1.162 -1.064
C12 1.673 1.251 -2.932
C13 -0.549 -0.855 -2.739
H14 -1.325 2.873 0.938
H15 -0.440 4.210 1.867
H16 1.712 3.233 1.374
H17 -0.657 1.796 -0.848
H18 -1.737 -0.210 0.082
H19 0.482 0.177 2.139
H20 -1.431 -0.766 3.580
H21 -0.864 -3.170 3.494
H22 -0.128 -2.940 1.840
H23 -3.073 -2.337 2.603
H24 -2.320 -2.145 0.959
H25 2.504 -1.750 -1.839
H26 1.505 -1.851 -0.385
H27 2.776 -0.633 -0.497
H28 2.175 0.737 -3.753
H29 0.970 1.964 -3.365
H30 2.423 1.814 -2.375
H31 -1.013 -1.627 -2.122
H32 -0.143 -1.342 -3.627
H33 -1.331 -0.169 -3.067

Bonds of each atom but hydrogen, with their lengths:
C1: C2 1.332, H14 1.079, H15 1.078
C2: C1 1.332, O3 1.357, H16 1.082
O3: C2 1.357, C4 1.432
C4: O3 1.432, C5 1.496, Si10 1.905, H17 1.097
C5: C4 1.496, C6 1.333, H18 1.086
C6: C5 1.333, C7 1.480, H19 1.085
C7: C6 1.480, C8 1.510, C9 1.500, H20 1.082
C8: C7 1.510, C9 1.506, H21 1.079, H22 1.080
C9: C7 1.500, C8 1.506, H23 1.079, H24 1.079
Si10: C4 1.905, C11 1.862, C12 1.864, C13 1.869
C11: Si10 1.862, H25 1.091, H26 1.091, H27 1.090
C12: Si10 1.864, H28 1.091, H29 1.091, H30 1.091
C13: Si10 1.869, H31 1.092, H32 1.091, H33 1.091

Double bonds: C1=C2, C5=C6

SMILES: C=CO[C@H](/C=C/C1CC1)[Si](C)(C)C